## Conformers, calculated (gas phase, atoms numbered as in the SMILES, hydrogens last, ±0.4 kJ/mol)

### Sc1ccc([C@@H]2CO2)o1

conformer: shape, energy above the lowest (kJ/mol)
- 1: H10-S1-C2-C3 -108°; C4-C5-C6-C7 59°, 0.00
- 2: H10-S1-C2-C3 116°; C4-C5-C6-C7 -12°, 2.06
- 3: H10-S1-C2-C3 11°; C4-C5-C6-C7 62°, 8.58
- 4: H10-S1-C2-C3 -12°; C4-C5-C6-C7 -17°, 9.83

### [N-]=[N+]=Cc1ccc(F)o1

- 1: N2-C3-C4-C5 -179°, 0.00
- 2: N2-C3-C4-C5 1°, 0.71

### [N-]=[N+]=NC(=O)c1ccco1

- 1: N2-N3-C4-O5 0°; N3-C4-C6-C7 0°, 0.00
- 2: N2-N3-C4-O5 0°; N3-C4-C6-C7 -180°, 0.84

### [N-]=[N+]=Nc1ccc([N+](=O)[O-])o1

- 1: N2-N3-C4-C5 180°; C6-C7-N8-O9 179°, 0.00
- 2: N2-N3-C4-C5 0°; C6-C7-N8-O9 0°, 3.31

### [N-]=[N+]=Nc1ccco1

- 1: N2-N3-C4-C5 -179°, 0.00
- 2: N2-N3-C4-C5 0°, 1.57

### [SiH3]c1ccc(-c2cccs2)o1

- 1: C4-C5-C6-C7 -180°, 0.00
- 2: C4-C5-C6-C7 0°, 1.10